# Enthalpies of isomers (computed, isolated molecules, 298.15 K, ±2 kJ/mol)

## C10H10S

isomer,enthalpy above the lowest of these (kJ/mol)
C#CCc1ccc(SC)cc1,207.0
SC=C=CCc1ccccc1,198.3
CCc1cc2ccccc2s1,0.0

## C6H13NO2S

isomer,enthalpy above the lowest of these (kJ/mol)
C=CS(=O)(=O)CCN(C)C,212.9
C/N=C(\CCCO)[S@@](C)=O,198.4
CC(C)[N@@]1C[C@@H]1S(C)(=O)=O,198.4
CC/N=C(\C[S@@](C)=O)OC,189.8
COCCOC(=N)CSC,158.4
CS(=O)(=O)C/C=C/CCN,142.1
CS(=O)(=O)[C@@H]1CCCCN1,85.1
COCCC(=O)NCSC,79.8
CSCC(=O)C[C@@H](O)CN,79.3
NS(=O)(=O)C1CCCCC1,27.5
CSC[C@@H](O)CNC(C)=O,20.6
CC(C)COC(=O)NCS,0.0

## C3HF3N4O3

isomer,enthalpy above the lowest of these (kJ/mol)
O=C(NC(F)(F)F)Oc1nnon1,104.4
O=C(O)n1nnnc1OC(F)(F)F,0.0